Computed reaction energies (gas phase, 298.15 K, from a machine-learned potential, ±0.03 eV):

| reaction | heat of reaction (eV) |
| --- | --- |
| CC(=O)CC(N)CBr + NO -> CC(CC(N)CBr)=NO + O | -0.439 |
| CC(=O)CC(N)CBr + ClCl -> CC(=O)C(Cl)C(N)CBr + Cl | -1.206 |
| CC(=O)CC(N)CBr + C -> CC=O + CCC(N)CBr | 0.450 |
| CC(=O)CC(N)CBr + Cl -> CC(=O)CC(N)CCl + Br | 0.085 |
| CC(=O)CC(N)CBr + O -> CC(O)(O)CC(N)CBr | -0.355 |
| CC(=O)CC(N)CBr + CO -> COC(C)(O)CC(N)CBr | -0.398 |
| CC(=O)CC(N)CBr -> C=C(N)CC(C)=O + Br | 0.494 |
| CC(=O)CC(N)CBr + [H][H] -> CC(O)CC(N)CBr | -0.562 |
| CC(=O)CC(N)CC#N + O -> CC(O)(O)CC(N)CC#N | -0.273 |
| CC(=O)CC(N)CC#N + C -> CC(=O)CCN + CCC#N | 0.263 |
| CC(=O)CC(N)CC#N + CN -> CN=C(C)CC(N)CC#N + O | -0.034 |
| CC(=O)CC(N)CC#N + ClCl -> CC(=O)C(Cl)C(N)CC#N + Cl | -1.157 |
| CC(=O)CC(N)CC#N + NO -> CC(CC(N)CC#N)=NO + O | -0.433 |
| CC(=O)CC(N)CC#N + O -> CC(=O)CC(N)CC(N)=O | -0.818 |
| CC(=O)CC(N)CC#N + CO -> COC(C)(O)CC(N)CC#N | -0.478 |
| CC(=O)CC(N)CC#N + ClCl -> CC(=O)CC(N)C(Cl)C#N + Cl | -1.069 |
| CC(=O)CC(N)CC(C)=O + O -> CC(=O)CC(N)CC(C)(O)O | -0.280 |
| CC(=O)CC(N)CC(C)=O + [H][H] -> CC(=O)CC(N)CC(C)O | -0.638 |
| CC(=O)CC(N)CC(C)=O + ClCl -> CC(=O)CC(N)CC(=O)CCl + Cl | -1.063 |
| CC(=O)CC(N)CC(C)=O + C#N -> CC(=O)CC(N)CC(C)(O)C#N | -0.623 |
| CC(=O)CC(N)CC(C)=O + CN -> CN=C(C)CC(N)CC(C)=O + O | 0.014 |
| CC(=O)CC(N)CC(C)=O + CO -> COC(C)(O)CC(N)CC(C)=O | -0.432 |
| CC(=O)CC(N)CC(C)=O + C -> CC(=O)CC(C)N + CC(C)=O | 0.102 |
| CC(=O)CC(N)CC(C)=O + ClCl -> CC(=O)CC(N)(Cl)CC(C)=O + Cl | -1.516 |
| CC(=O)CC(N)CC(F)(F)F + CO -> COC(C)(O)CC(N)CC(F)(F)F | -0.427 |
| CC(=O)CC(N)CC(F)(F)F + C -> CC(=O)CC(C)N + CC(F)(F)F | 0.026 |
| CC(=O)CC(N)CC(F)(F)F + C -> CC + NC(CC=O)CC(F)(F)F | 0.449 |
| CC(=O)CC(N)CC(F)(F)F + [H][H] -> CC(O)CC(N)CC(F)(F)F | -0.502 |
| CC(=O)CC(N)CC(F)(F)F + NO -> CC(CC(N)CC(F)(F)F)=NO + O | -0.412 |
| CC(=O)CC(N)CC(F)(F)F + ClCl -> CC(=O)C(Cl)C(N)CC(F)(F)F + Cl | -1.171 |
| CC(=O)CC(N)CC(F)(F)F + C#N -> CC(O)(C#N)CC(N)CC(F)(F)F | -0.530 |
| CC(=O)CC(N)CC(F)(F)F + CN -> CN=C(C)CC(N)CC(F)(F)F + O | 0.030 |
| CC(=O)CC(N)CCl + NO -> CC(CC(N)CCl)=NO + O | -0.416 |
| CC(=O)CC(N)CCl + O -> CC(O)(O)CC(N)CCl | -0.293 |
| CC(=O)CC(N)CCl -> C=C(N)CC(C)=O + Cl | 0.409 |
| CC(=O)CC(N)CCl + O -> CC(=O)CC(N)CO + Cl | 0.204 |
| CC(=O)CC(N)CCl + C -> CC + NC(CCl)CC=O | 0.447 |
| CC(=O)CC(N)CCl + CO -> COC(C)(O)CC(N)CCl | -0.429 |
| CC(=O)CC(N)CCl + ClCl -> CC(=O)CC(N)(Cl)CCl + Cl | -1.467 |
| CC(=O)CC(N)CCl + [H][H] -> CC(O)CC(N)CCl | -0.646 |
| CC(=O)CC(N)CNC(C)=O + O -> CC(=O)CC(N)CN + CC(=O)O | 0.307 |
| CC(=O)CC(N)CNC(C)=O + CN -> CN=C(C)CC(N)CNC(C)=O + O | 0.004 |
| CC(=O)CC(N)CNC(C)=O + NO -> CC(=O)NCC(N)CC(C)=NO + O | -0.445 |
| CC(=O)CC(N)CNC(C)=O + O -> CC(=O)NCC(N)CC(C)(O)O | -0.314 |
| CC(=O)CC(N)CNC(C)=O + CO -> COC(C)(O)CC(N)CNC(C)=O | -0.359 |
| CC(=O)CC(N)CNC(C)=O + ClCl -> CC(=O)NCC(N)CC(=O)CCl + Cl | -1.092 |
| CC(=O)CC(N)CNC(C)=O + ClCl -> CC(=O)CC(N)C(Cl)NC(C)=O + Cl | -1.366 |
| CC(=O)CC(N)CNC(C)=O + C -> CC=O + CCC(N)CNC(C)=O | 0.467 |
| CC(=O)CC(N)C[N+](=O)[O-] + NO -> CC(CC(N)C[N+](=O)[O-])=NO + O | -0.396 |
| CC(=O)CC(N)C[N+](=O)[O-] + CO -> COC(C)(O)CC(N)C[N+](=O)[O-] | -0.475 |
| CC(=O)CC(N)C[N+](=O)[O-] + [H][H] -> CC(O)CC(N)C[N+](=O)[O-] | -0.596 |
| CC(=O)CC(N)C[N+](=O)[O-] + C#N -> CC(O)(C#N)CC(N)C[N+](=O)[O-] | -0.422 |
| CC(=O)CC(N)C[N+](=O)[O-] + O -> CC(O)(O)CC(N)C[N+](=O)[O-] | -0.259 |
| CC(=O)CC(N)C[N+](=O)[O-] + ClCl -> NC(CC(=O)CCl)C[N+](=O)[O-] + Cl | -1.072 |
| CC(=O)CC(N)C[N+](=O)[O-] + C -> CC(=O)CC(C)N + C[N+](=O)[O-] | 0.189 |
| CC(=O)CC(N)C[N+](=O)[O-] + CN -> CN=C(C)CC(N)C[N+](=O)[O-] + O | -0.008 |
| CC(=O)NCC(N)CC#N + O -> CC(=O)NCC(N)CC(N)=O | -0.869 |
| CC(=O)NCC(N)CC#N + ClCl -> CC(=O)NCC(N)C(Cl)C#N + Cl | -1.029 |
| CC(=O)NCC(N)CC#N + ClCl -> CC(=O)NCC(N)(Cl)CC#N + Cl | -1.522 |
| CC(=O)NCC(N)CC#N + O -> CC(=O)O + N#CCC(N)CN | 0.256 |
| CC(=O)NCC(N)CC#N + C -> CC(=O)NCCN + CCC#N | 0.263 |
| CC(=O)NCC(N)CC(N)=O + C -> CC(=O)NCC(C)N + CC(N)=O | 0.264 |
| CC(=O)NCC(N)CC(N)=O + ClCl -> CC(=O)NCC(N)C(Cl)C(N)=O + Cl | -1.214 |
| CC(=O)NCC(N)CC(N)=O + C -> CCC(N)CNC(C)=O + NC=O | 0.512 |
| CC(=O)NCC(N)CC(N)=O + O -> CC(=O)O + NCC(N)CC(N)=O | 0.309 |
| CC(=O)NCC(N)CC(N)=O + O -> CC(=O)NCC(N)CC(=O)O + N | 0.046 |
| CC(=O)NCC(N)CC(N)=O + ClCl -> NC(=O)CC(N)CNC(=O)CCl + Cl | -1.169 |
| CC(=O)NCC(N)CCl + C -> CC(=O)NCC(C)N + CCl | 0.207 |
| CC(=O)NCC(N)CCl + O -> CC(=O)O + NCC(N)CCl | 0.280 |
| CC(=O)NCC(N)CCl -> C=C(N)CNC(C)=O + Cl | 0.395 |
| CC(=O)NCC(N)CCl + ClCl -> CC(=O)NCC(N)C(Cl)Cl + Cl | -1.187 |
| CC(=O)NCC(N)CCl + C -> CCNC(C)=O + NCCCl | 0.312 |
| CC(=O)NCC(N)CCl + O -> CC(=O)NCC(N)CO + Cl | 0.186 |
| CC(=O)NCC(N)CN(C)C + ClCl -> CC(=O)NCC(N)(Cl)CN(C)C + Cl | -1.430 |
| CC(=O)NCC(N)CN(C)C + O -> CC(=O)O + CN(C)CC(N)CN | 0.290 |
| CC(=O)NCC(N)CN(C)C + C -> CCNC(C)=O + CN(C)CCN | 0.320 |
| CC(=O)NCC(N)CN(C)C + C -> CC + CN(C)CC(N)CNC=O | 0.342 |
| CC(=O)NCC(N)CN(C)C + ClCl -> CC(=O)NC(Cl)C(N)CN(C)C + Cl | -1.472 |
| CC(=O)NCC(N)COC(C)=O + ClCl -> CC(=O)NCC(N)C(Cl)OC(C)=O + Cl | -1.300 |
| CC(=O)NCC(N)COC(C)=O + ClCl -> CC(=O)NCC(N)COC(=O)CCl + Cl | -0.981 |
| CC(=O)NCC(N)COC(C)=O + C -> CC(=O)NCCN + CCOC(C)=O | 0.275 |
| CC(=O)NCC(N)COC(C)=O + O -> CC(=O)O + CC(=O)OCC(N)CN | 0.299 |
| CC(=O)NCC(N)COC(C)=O + O -> CC(=O)NCC(N)CO + CC(=O)O | 0.117 |